## Bond dissociation enthalpies (calculated, gas phase, 298.15 K, from a machine-learned potential, ±2 kJ/mol)

### COC(=O)c1ccnc(C#N)c1

bond: radicals formed | bond dissociation enthalpy (kJ/mol)
- C-C: COC(=O)c1c[c]ncc1 + [C]#N | 526
- C-H: COC(=O)c1[c]c(C#N)ncc1 + hydrogen atom, [H] | 484
- C-H: COC(=O)c1[c]cnc(C#N)c1 + hydrogen atom, [H] | 482
- C-H: COC(=O)c1c[c]nc(C#N)c1 + hydrogen atom, [H] | 455
- C-C: CO[C]=O + N#Cc1c[c]ccn1 | 444
- C-O: methoxy radical, C[O] + N#Cc1cc([C]=O)ccn1 | 430
- C-H: [CH2]OC(=O)c1ccnc(C#N)c1 + hydrogen atom, [H] | 418
- C-O: methyl radical, [CH3] + N#Cc1cc(C([O])=O)ccn1 | 378

### COC(N)C(=O)NCN(C)C

- N-H: COC(N)C(=O)[N]CN(C)C + hydrogen atom, [H] | 461
- N-H: COC([NH])C(=O)NCN(C)C + hydrogen atom, [H] | 419
- C-N: COC(N)[C]=O + CN(C)C[NH] | 418
- C-H: [CH2]OC(N)C(=O)NCN(C)C + hydrogen atom, [H] | 407
- C-N: COC(N)C([NH])=O + [CH2]N(C)C | 391
- C-H: COC(N)C(=O)N[CH]N(C)C + hydrogen atom, [H] | 387
- C-H: [CH2]N(C)CNC(=O)C(N)OC + hydrogen atom, [H] | 386
- C-H: CO[C](N)C(=O)NCN(C)C + hydrogen atom, [H] | 355
- C-C: CO[CH]N + CN(C)CN[C]=O | 349
- C-O: methyl radical, [CH3] + CN(C)CNC(=O)C(N)[O] | 345
- C-N: CO[CH]C(=O)NCN(C)C + amino radical, [NH2] | 338
- C-N: C[N]CNC(=O)C(N)OC + methyl radical, [CH3] | 334
- C-N: [CH2]NC(=O)C(N)OC + C[N]C | 316
- C-O: methoxy radical, C[O] + CN(C)CNC(=O)[CH]N | 309

### NC(Cl)c1ccsc1F

- C-F: NC(Cl)c1[c]scc1 + fluorine atom, [F] | 515
- C-H: NC(Cl)c1c[c]sc1F + hydrogen atom, [H] | 494
- C-H: NC(Cl)c1[c]csc1F + hydrogen atom, [H] | 483
- N-H: [NH]C(Cl)c1ccsc1F + hydrogen atom, [H] | 436
- C-C: N[CH]Cl + Fc1[c]ccs1 | 429
- C-H: N[C](Cl)c1ccsc1F + hydrogen atom, [H] | 357
- C-N: amino radical, [NH2] + Fc1sccc1[CH]Cl | 324
- C-Cl: N[CH]c1ccsc1F + chlorine atom, [Cl] | 291